Proton affinities (computed, gas phase, 298.15 K, ±0.5 kcal/mol)

CCC(=O)c1nnon1

| ion formed | atom | proton affinity (kcal/mol) |
| --- | --- | --- |
| CCC(=[OH+])c1nnon1 | O | 183.1 |
| CCC(=O)c1non[nH+]1 | N | 180.3 |
| CCC(=O)c1nno[nH+]1 | N | 175.0 |
| CCC(=O)c1n[nH+]on1 | N | 165.9 |

CSCC(O)(O)[Si](C)(C)C

| ion formed | atom | proton affinity (kcal/mol) |
| --- | --- | --- |
| C[SH+]CC(O)(O)[Si](C)(C)C | S | 204.4 |
| CSCC(O)([OH2+])[Si](C)(C)C | O | 202.3 |

C#CCOC(=O)C=C

| ion formed | atom | proton affinity (kcal/mol) |
| --- | --- | --- |
| C#CCOC(=[OH+])C=C | O | 198.1 |
| C#CC[OH+]C(=O)C=C | O | 178.2 |

CC(C)c1ncc(C=O)c(C=NO)c1S

| ion formed | atom | proton affinity (kcal/mol) |
| --- | --- | --- |
| CC(C)c1[nH+]cc(C=O)c(C=NO)c1S | N | 223.3 |
| CC(C)c1ncc(C=O)c(C=[NH+]O)c1S | N | 213.9 |
| CC(C)c1ncc(C=[OH+])c(C=NO)c1S | O | 213.2 |
| CC(C)c1ncc(C=O)c(C=NO)c1[SH2+] | S | 188.6 |

COC(=O)CN=CCS

| ion formed | atom | proton affinity (kcal/mol) |
| --- | --- | --- |
| COC(=O)C[NH+]=CCS | N | 222.6 |
| COC(=[OH+])CN=CCS | O | 208.8 |

N#CCC(=O)CC(=O)N=[N+]=[N-]

| ion formed | atom | proton affinity (kcal/mol) |
| --- | --- | --- |
| N#CCC(=O)CC(=[OH+])N=[N+]=[N-] | O | 196.7 |
| [N-]=[N+]=NC(=O)CC(=O)CC#[NH+] | N | 188.9 |

C=CCN=CC=CC1CO1

| ion formed | atom | proton affinity (kcal/mol) |
| --- | --- | --- |
| C=CC[NH+]=CC=CC1CO1 | N | 229.3 |